## Calculated geometry and vibrations of COC[C@@H]1O[C@@H]1C(C)=O, C6H10O3 (gas phase, Å, at the energy minimum)

Harmonic vibrations (cm^-1): 35, 57, 99, 116, 152, 194, 241, 253, 350, 379, 455, 489, 605, 637, 811, 852, 924, 967, 994, 1003, 1043, 1079, 1133, 1151, 1177, 1194, 1207, 1236, 1263, 1281, 1380, 1393, 1424, 1472, 1478, 1485, 1494, 1501, 1514, 1531, 1785, 3001, 3006, 3043, 3061, 3070, 3114, 3136, 3144, 3150, 3167
Zero-point energy: 411 kJ/mol
Entropy at 298.15 K (vibrations below 60 cm^-1 counted as 60): 416.2 J/(mol K)
Rotational constants (GHz): 2.097, 1.326, 1.008

19
COC[C@@H]1O[C@@H]1C(C)=O C6H10O3
H -2.8224 1.3954 -0.2485
O 0.5670 -0.5758 1.2732
H 1.1317 -1.9770 -1.0983
H -2.9888 0.1786 -1.5381
C 0.9372 -0.9140 -1.0133
C 1.4445 -0.2308 0.2211
C 0.9502 0.0435 2.4821
H -2.3752 -0.3068 0.0389
H 1.9453 -0.2853 2.7947
O 1.0500 -0.1896 -2.2320
H 2.4634 -0.5632 0.4489
C -0.9791 0.7933 -1.1329
H -0.8648 -1.0963 -2.2553
C -2.3869 0.5048 -0.6893
H 0.9545 1.1318 2.3772
O -0.4551 1.8761 -1.0161
H 0.2244 -0.2435 3.2369
H 1.4555 0.8494 0.0565
C -0.2514 -0.3906 -1.7056